Conformers, calculated (isolated molecules, atoms numbered as in the SMILES, hydrogens last, from a machine-learned potential, ±0.004 eV)

NC(=O)[C@H]1CCC[C@@H]1c1ccccc1:

conformer	shape	energy above the lowest (eV)
1	H15-N1-C2-O3 -166°; N1-C2-C4-C5 164°; C7-C8-C9-C10 -58°	0.000
2	H15-N1-C2-O3 -12°; N1-C2-C4-C5 154°; C7-C8-C9-C10 125°	0.001
3	H15-N1-C2-O3 4°; N1-C2-C4-C5 156°; C7-C8-C9-C10 155°	0.108

NC[C@]12CCS[C@]1(B(O)O)OCCCN2:

conformer	shape	energy above the lowest (eV)
1	H16-N1-C2-C3 -157°; N1-C2-C3-C4 -65°; S6-C7-B8-O9 111°; C7-B8-O9-H24 19°; C7-B8-O10-H25 178°; hydrogen bond O9-H···N15 1.95 Å	0.000
2	H16-N1-C2-C3 -54°; N1-C2-C3-C4 -56°; S6-C7-B8-O9 96°; C7-B8-O9-H24 -174°; C7-B8-O10-H25 0°	0.021
3	H16-N1-C2-C3 149°; N1-C2-C3-C4 -69°; S6-C7-B8-O9 -44°; C7-B8-O9-H24 12°; C7-B8-O10-H25 1°; hydrogen bond O10-H···N15 1.82 Å	0.154
4	H16-N1-C2-C3 59°; N1-C2-C3-C4 48°; S6-C7-B8-O9 -95°; C7-B8-O9-H24 170°; C7-B8-O10-H25 -172°	0.490

NC[C@]12CCS[C@@]1(B(O)O)OCCCN2:

conformer	shape	energy above the lowest (eV)
1	H16-N1-C2-C3 -114°; N1-C2-C3-C4 -174°; S6-C7-B8-O9 -25°; C7-B8-O9-H24 8°; C7-B8-O10-H25 179°; hydrogen bond N15-H···N1 2.21 Å	0.000
2	H16-N1-C2-C3 -175°; N1-C2-C3-C4 -49°; S6-C7-B8-O9 75°; C7-B8-O9-H24 -173°; C7-B8-O10-H25 0°	0.107
3	H16-N1-C2-C3 -161°; N1-C2-C3-C4 -56°; S6-C7-B8-O9 81°; C7-B8-O9-H24 3°; C7-B8-O10-H25 -1°; hydrogen bond O9-H···O11 2.24 Å	0.144
4	H16-N1-C2-C3 -47°; N1-C2-C3-C4 -54°; S6-C7-B8-O9 -116°; C7-B8-O9-H24 174°; C7-B8-O10-H25 -176°	0.214

C1C[C@H]2CN[C@H]3COCC[C@H]3C[C@H]2C1:

conformer	shape	energy above the lowest (eV)
1	N5 on C6 equatorial; C12 on C11 axial	0.000
2	N5 on C6 axial; C12 on C11 equatorial	0.015
3	differs in other angles	0.191
4	differs in other angles	0.218
5	differs in other angles	0.258

C1C[C@H]2CN[C@H]3COCC[C@H]3C[C@@H]2C1:

conformer	shape	energy above the lowest (eV)
1	N5 on C6 axial; C12 on C11 equatorial	0.000
2	N5 on C6 equatorial; C12 on C11 axial	0.114
3	N5 on C6 equatorial; C12 on C11 axial	0.194
4	differs in other angles	0.198

C1C[C@H]2CN[C@H]3COCC[C@@H]3C[C@H]2C1:

conformer	shape	energy above the lowest (eV)
1	N5 on C6 equatorial; C12 on C11 equatorial	0.000
2	N5 on C6 equatorial; C12 on C11 equatorial	0.062
3	N5 on C6 equatorial; C12 on C11 equatorial	0.093
4	differs in other angles	0.267
5	differs in other angles	0.314